One bond to hydrogen stretched or pressed: computed positions (Å) and forces (eV/Å, ±0.009); atoms in the order of the SMILES, hydrogens last

molecule               bond    relaxed length (Å)  length (Å)  force on H, away from its neighbour (eV/Å)  energy above the relaxed shape (eV)
C#CCCOC(=O)COC(F)(F)F  C3–H16  1.09                0.96        6.43                                        0.37
O=C(O)CC(=O)CCC(=O)F   C4–H14  1.10                1.21        -2.61                                       0.16
C=CC/C=C\C(C)=O        C7–H16  1.09                1.00        3.77                                        0.15

C#CCCOC(=O)COC(F)(F)F:

atom x y z Fx Fy Fz
C1 3.83 2.45 -0.10 -0.07 -0.04 -0.01
C2 2.83 1.79 -0.24 0.10 0.14 0.05
C3 1.63 0.98 -0.36 -1.28 5.10 3.13
C4 1.10 0.60 1.02 -0.03 0.12 0.07
O5 -0.01 -0.30 0.90 -0.01 0.00 -0.02
C6 -1.18 0.27 0.65 -0.01 0.05 -0.01
O7 -1.39 1.46 0.56 0.01 -0.06 0.01
C8 -2.31 -0.73 0.53 0.02 -0.01 0.00
O9 -1.89 -2.06 0.22 -0.01 0.02 0.02
C10 -1.74 -2.30 -1.09 -0.04 -0.01 -0.01
F11 -0.96 -1.40 -1.70 0.02 0.02 -0.02
F12 -2.91 -2.27 -1.75 0.02 0.00 0.00
F13 -1.21 -3.50 -1.24 0.00 -0.01 0.00
H14 4.71 3.04 0.01 0.00 0.00 0.00
H15 0.86 1.53 -0.90 -0.03 0.08 0.06
H16 1.82 0.18 -0.86 1.29 -5.36 -3.30
H17 0.80 1.48 1.57 0.00 -0.02 0.01
H18 1.85 0.05 1.57 0.00 -0.01 0.00
H19 -3.03 -0.36 -0.20 -0.01 0.00 0.00
H20 -2.81 -0.80 1.49 0.00 0.00 0.00

O=C(O)CC(=O)CCC(=O)F:

atom x y z Fx Fy Fz
O1 -2.62 -0.57 0.36 0.01 -0.01 -0.01
C2 -1.92 -0.86 1.30 0.06 0.07 0.09
O3 -2.41 -1.11 2.52 0.02 -0.01 -0.01
C4 -0.43 -1.00 1.27 0.90 1.57 1.46
C5 0.18 -0.77 -0.10 0.02 0.11 0.08
O6 0.88 -1.61 -0.61 0.00 -0.04 0.01
C7 -0.09 0.55 -0.78 -0.02 0.03 0.04
C8 1.06 0.95 -1.68 0.03 -0.01 -0.01
C9 2.30 1.21 -0.88 -0.01 0.00 -0.02
O10 2.43 1.17 0.29 0.00 0.00 0.03
F11 3.33 1.54 -1.68 0.01 0.01 -0.01
H12 -3.37 -1.01 2.46 -0.03 0.00 0.00
H13 -0.16 -1.99 1.62 0.04 0.04 0.07
H14 0.04 -0.20 2.04 -1.01 -1.73 -1.68
H15 -1.01 0.43 -1.36 -0.01 0.00 -0.01
H16 -0.29 1.32 -0.04 0.01 -0.03 -0.02
H17 0.84 1.85 -2.26 0.00 0.00 -0.01
H18 1.29 0.16 -2.40 0.00 0.01 0.01

C=CC/C=C\C(C)=O:

atom x y z Fx Fy Fz
C1 -2.46 -0.60 -2.24 -0.03 -0.01 -0.02
C2 -1.31 -0.37 -1.60 0.04 -0.01 0.04
C3 -0.84 -1.16 -0.40 -0.02 0.02 -0.01
C4 -0.81 -0.27 0.81 -0.04 -0.03 -0.01
C5 0.22 0.47 1.24 0.01 0.02 0.01
C6 1.55 0.54 0.59 -0.08 0.01 0.08
C7 2.66 1.12 1.43 -3.06 -0.01 1.84
O8 1.75 0.16 -0.55 0.03 0.01 0.01
H9 -2.75 -0.01 -3.09 -0.01 0.00 0.00
H10 -3.13 -1.40 -1.93 0.00 0.01 0.00
H11 -0.65 0.42 -1.92 0.00 0.00 0.00
H12 -1.53 -1.98 -0.22 0.01 0.01 0.00
H13 0.15 -1.55 -0.60 0.00 -0.01 0.00
H14 -1.73 -0.23 1.39 0.01 0.00 -0.01
H15 0.10 1.05 2.15 0.01 -0.02 -0.02
H16 3.52 1.12 0.92 3.23 -0.02 -1.95
H17 2.41 2.14 1.72 -0.06 0.00 0.03
H18 2.77 0.55 2.35 -0.06 0.01 0.01